## Conformers of CSCOC(=O)CCl, calculated (isolated molecules, atoms numbered as in the SMILES, hydrogens last, machine-learned potential, ±0.4 kJ/mol)

conformer	shape	relative energy (kJ/mol)
1	C1-S2-C3-O4 -86°; S2-C3-O4-C5 92°; C3-O4-C5-O6 1°; O4-C5-C7-Cl8 -174°	0.00
2	C1-S2-C3-O4 -86°; S2-C3-O4-C5 94°; C3-O4-C5-O6 -3°; O4-C5-C7-Cl8 -62°	1.82
3	C1-S2-C3-O4 68°; S2-C3-O4-C5 -177°; C3-O4-C5-O6 -5°; O4-C5-C7-Cl8 -69°	2.77
4	C1-S2-C3-O4 71°; S2-C3-O4-C5 179°; C3-O4-C5-O6 0°; O4-C5-C7-Cl8 -177°	3.61
5	C1-S2-C3-O4 70°; S2-C3-O4-C5 176°; C3-O4-C5-O6 2°; O4-C5-C7-Cl8 67°	5.31